Calculated positions (Å), relaxed molecules. Atoms in no particular order

atom x y z
H1 -0.96 -1.66 -0.34
H2 3.01 -1.52 2.08
H3 -1.57 2.26 -1.37
S4 -1.59 0.99 0.68
H5 -0.02 -0.90 1.94
H6 -2.59 0.79 -1.51
H7 2.89 -0.94 -0.26
H8 -3.16 2.18 -0.59
H9 1.01 0.51 1.87
C10 -0.09 0.12 0.06
C11 0.70 1.10 -0.69
H12 -0.78 -0.73 -1.67
H13 1.67 -2.85 0.60
N14 1.29 1.89 -1.31
N15 -0.34 -1.01 -0.81
C16 0.67 -0.35 1.30
Si17 2.13 -1.48 0.89
C18 -2.28 1.60 -0.86

Bonds of each atom but hydrogen, with their lengths:
S4: C10 1.84, C18 1.79
C10: S4 1.84, C11 1.47, N15 1.45, C16 1.53
C11: C10 1.47, N14 1.16
N14: C11 1.16
N15: H1 1.01, C10 1.45, H12 1.01
C16: H5 1.09, H9 1.09, C10 1.53, Si17 1.89
Si17: H2 1.48, H7 1.48, H13 1.47, C16 1.89
C18: H3 1.10, S4 1.79, H6 1.08, H8 1.09

Triple bond: C11#N14

SMILES: CS[C@@](N)(C#N)C[SiH3]

Atoms in the order of the SMILES: C18, S4, C10, N15, C11, N14, C16, Si17

---

atom x y z
C1 -0.25 0.58 -1.01
C2 -0.86 -0.22 0.11
H3 2.10 1.83 0.01
C4 1.22 0.26 -1.15
H5 -0.40 1.64 -0.81
C6 -2.20 -0.49 2.17
H7 1.75 0.37 0.93
O8 -0.64 -1.56 0.06
H9 2.72 -0.70 -2.28
H10 1.01 -0.77 -2.98
H11 -1.78 1.38 1.10
F12 -1.73 -0.08 3.39
C13 -1.60 0.32 1.09
H14 -2.00 -1.56 2.08
H15 0.06 -1.73 -0.58
H16 -0.76 0.33 -1.94
C17 1.67 -0.45 -2.19
C18 2.11 0.74 -0.04
H19 3.13 0.41 -0.18
F20 -3.55 -0.31 2.21

Bonds of each atom but hydrogen, with their lengths:
C1: C2 1.51, C4 1.51, H5 1.09, H16 1.09
C2: C1 1.51, O8 1.36, C13 1.34
C4: C1 1.51, C17 1.34, C18 1.50
C6: F12 1.37, C13 1.48, H14 1.09, F20 1.36
O8: C2 1.36, H15 0.96
F12: C6 1.37
C13: C2 1.34, C6 1.48, H11 1.08
C17: C4 1.34, H9 1.08, H10 1.08
C18: H3 1.09, C4 1.50, H7 1.10, H19 1.08
F20: C6 1.36

Double bonds: C2=C13, C4=C17

C2=C13 Z: O8 and C6 on the same side

SMILES: C=C(C)C/C(O)=C/C(F)F

Atoms in the order of the SMILES: C17, C4, C18, C1, C2, O8, C13, C6, F20, F12